Reaction thermochemistry (computed, isolated molecules, 298.15 K, ±0.02 eV):

| reaction | type | ΔH (eV) |
| --- | --- | --- |
| CNC1CC(N)(N)CO1 + ClCl → CNC1CC(N)(N)C(Cl)O1 + Cl | chlorination of a saturated carbon | -1.639 |
| CNC1CC(N)(N)CO1 + ClCl → NC1(N)COC(NCCl)C1 + Cl | chlorination of a saturated carbon | -1.452 |
| CNC1CC(N)C1 + [H][H] → CNC(C)CCN | opening of the four-membered ring with hydrogen | -1.323 |
| CNC1CC(N)C1 + [H][H] → CNCCC(C)N | opening of the four-membered ring with hydrogen | -1.417 |
| CNC1CC(OC)C1 + [H][H] → CNC(C)CCOC | opening of the four-membered ring with hydrogen | -1.325 |
| CNC1CC(OC)C1 + [H][H] → CNCCC(C)OC | opening of the four-membered ring with hydrogen | -1.361 |
| CNC1CC([N+](=O)[O-])C1 + ClCl → CNC1CC([N+](=O)[O-])C1Cl + Cl | chlorination of a saturated carbon | -1.307 |
| CNC1CC([N+](=O)[O-])C1 + 3 [H][H] → CNC1CC(N)C1 + 2 O | reduction of the nitro group with hydrogen | -4.444 |